Conformers of CC(=O)c1ccc(O)o1, computed (gas phase, atoms numbered as in the SMILES, hydrogens last, machine-learned potential, ±0.1 kcal/mol)

conformer: shape, relative energy (kcal/mol)
1: C1-C2-C4-C5 -180°; C6-C7-O8-H15 -180°, 0.00
2: C1-C2-C4-C5 0°; C6-C7-O8-H15 179°, 0.07
3: C1-C2-C4-C5 180°; C6-C7-O8-H15 0°, 0.64
4: C1-C2-C4-C5 0°; C6-C7-O8-H15 -1°, 1.87